# Reaction enthalpies from bond strengths (calculated, gas phase, 298.15 K, bond dissociation enthalpies in kJ/mol, ±2 kJ/mol)

COC(O)=CC(=O)COC(C)=O + S -> COC(O)=CC(=O)S + COC(C)=O
Broken: C-C in COC(O)=CC(=O)COC(C)=O 367.8, S-H in S 380.5
Formed: C-S in COC(O)=CC(=O)S 328.0, C-H in COC(C)=O 415.7
ΔH = 748.3 - 743.7 = 4.6 kJ/mol

C#CC=CNC(C=C)c1ccc(F)cc1 + CCl -> C + C#CC=CNC(C=C)c1ccc(F)cc1Cl
Broken: H-C in C#CC=CNC(C=C)c1ccc(F)cc1 472.3, C-Cl in CCl 349.7
Formed: H-C in C 438.0, C-Cl in C#CC=CNC(C=C)c1ccc(F)cc1Cl 397.1
ΔH = 822.0 - 835.1 = -13.1 kJ/mol

CC(C)c1cc(Br)[nH]n1 + ClCl -> CCl + CC(Cl)c1cc(Br)[nH]n1
Broken: C-C in CC(C)c1cc(Br)[nH]n1 329.0, Cl-Cl in ClCl 242.0
Formed: C-Cl in CCl 349.7, C-Cl in CC(Cl)c1cc(Br)[nH]n1 308.2
ΔH = 571.0 - 657.9 = -86.9 kJ/mol